Computed conformers (isolated molecules, atoms numbered as in the SMILES, hydrogens last, ±0.4 kJ/mol)

**CS[C@@H]1CCC[C@H]([N+](=O)[O-])[C@@H]1OC(=O)n1cnc(C#N)n1**

| conformer | shape | ΔE (kJ/mol) |
| --- | --- | --- |
| 1 | C1-S2-C3-C4 -169°; C6-C7-N8-O9 8°; C7-C11-O12-C13 138°; C11-O12-C13-O14 -9°; O12-C13-N15-C16 178°; S2 on C3 equatorial; N8 on C7 equatorial; O12 on C11 axial | 0.00 |
| 2 | C1-S2-C3-C4 -169°; C6-C7-N8-O9 -136°; C7-C11-O12-C13 135°; C11-O12-C13-O14 -2°; O12-C13-N15-C16 179°; S2 on C3 equatorial; N8 on C7 equatorial; O12 on C11 axial | 0.04 |
| 3 | C1-S2-C3-C4 38°; C6-C7-N8-O9 143°; C7-C11-O12-C13 98°; C11-O12-C13-O14 0°; O12-C13-N15-C16 174°; S2 on C3 equatorial; N8 on C7 equatorial; O12 on C11 axial | 6.56 |
| 4 | C1-S2-C3-C4 -60°; C6-C7-N8-O9 -132°; C7-C11-O12-C13 132°; C11-O12-C13-O14 4°; O12-C13-N15-C16 -179°; S2 on C3 equatorial; N8 on C7 equatorial; O12 on C11 axial | 10.90 |

**CS[C@@H]1CCC[C@@]1(B(O)OC#Cc1c[nH]c2ccncc12)P(C)C**

| conformer | shape | ΔE (kJ/mol) |
| --- | --- | --- |
| 1 | C1-S2-C3-C4 52°; C6-C7-B8-O9 -161°; C7-B8-O9-H35 13°; C7-B8-O10-C11 172°; C6-C7-P22-C23 177° | 0.00 |
| 2 | C1-S2-C3-C4 53°; C6-C7-B8-O9 -161°; C7-B8-O9-H35 13°; C7-B8-O10-C11 168°; C6-C7-P22-C23 177° | 1.82 |
| 3 | C1-S2-C3-C4 -154°; C6-C7-B8-O9 -155°; C7-B8-O9-H35 6°; C7-B8-O10-C11 178°; C6-C7-P22-C23 -58° | 5.26 |
| 4 | C1-S2-C3-C4 -77°; C6-C7-B8-O9 -149°; C7-B8-O9-H35 16°; C7-B8-O10-C11 174°; C6-C7-P22-C23 -67° | 6.94 |
| 5 | C1-S2-C3-C4 -124°; C6-C7-B8-O9 19°; C7-B8-O9-H35 179°; C7-B8-O10-C11 179°; C6-C7-P22-C23 168° | 7.52 |

**CS[C@@H]1CCC[C@@]1(F)N(C)C**

| conformer | shape | ΔE (kJ/mol) |
| --- | --- | --- |
| 1 | C1-S2-C3-C4 -74°; C6-C7-N9-C10 -178° | 0.00 |
| 2 | C1-S2-C3-C4 50°; C6-C7-N9-C10 -179° | 1.79 |
| 3 | C1-S2-C3-C4 46°; C6-C7-N9-C10 -64° | 4.34 |
| 4 | C1-S2-C3-C4 -167°; C6-C7-N9-C10 -45° | 6.28 |
| 5 | C1-S2-C3-C4 -177°; C6-C7-N9-C10 -177° | 6.55 |

**CS[C@@H]1CCC[C@@]1(N)S(=O)(=O)N[C@@]12CCCS[C@]1(F)C2**

| conformer | shape | ΔE (kJ/mol) |
| --- | --- | --- |
| 1 | C1-S2-C3-C4 -65°; C6-C7-N8-H31 61°; C6-C7-S9-O10 -61°; C7-S9-N12-C13 136°; S9-N12-C13-C14 73° | 0.00 |
| 2 | C1-S2-C3-C4 43°; C6-C7-N8-H31 -178°; C6-C7-S9-O10 -177°; C7-S9-N12-C13 -137°; S9-N12-C13-C14 -61° | 1.46 |
| 3 | C1-S2-C3-C4 44°; C6-C7-N8-H31 -173°; C6-C7-S9-O10 47°; C7-S9-N12-C13 125°; S9-N12-C13-C14 71° | 6.31 |
| 4 | C1-S2-C3-C4 -56°; C6-C7-N8-H31 180°; C6-C7-S9-O10 -161°; C7-S9-N12-C13 -140°; S9-N12-C13-C14 -60° | 8.64 |
| 5 | C1-S2-C3-C4 -51°; C6-C7-N8-H31 63°; C6-C7-S9-O10 -172°; C7-S9-N12-C13 -139°; S9-N12-C13-C14 87° | 10.08 |